**Torsional energies (calculated, gas phase, the rest relaxed at each angle, atoms numbered as in the SMILES, hydrogens last, ±0.004 eV)**

CO[C@@H]1CO1:

C1-O2-C3-C4 angle (degrees): relative energy (eV)
-150: 0.138
-120: 0.123
-90: 0.109
-60: 0.163
-30: 0.170
0: 0.078
30: 0.042
60: 0.108
90: 0.157
120: 0.059
150: 0.000
180: 0.064

C[S@@](=O)[C@@H]1C=C(C(F)(F)F)C1:

C1-S2-C4-C5 angle (degrees): relative energy (eV)
-150: 0.088
-120: 0.149
-90: 0.049
-60: 0.005
-30: 0.097
0: 0.146
30: 0.046
60: 0.058
90: 0.147
120: 0.225
150: 0.096
180: 0.000

C=CSC:

C1-C2-S3-C4 angle (degrees): relative energy (eV)
-150: 0.082
-120: 0.116
-90: 0.179
-60: 0.190
-30: 0.079
0: 0.000
30: 0.079
60: 0.190
90: 0.179
120: 0.116
150: 0.082
180: 0.090

COc1ccc(C2CCCC2)cc1:

C1-O2-C3-C4 angle (degrees): relative energy (eV)
-150: 0.054
-120: 0.118
-90: 0.126
-60: 0.114
-30: 0.044
0: 0.000
30: 0.044
60: 0.114
90: 0.126
120: 0.118
150: 0.054
180: 0.009